Calculated conformers (gas phase, atoms numbered as in the SMILES, hydrogens last, ±0.4 kJ/mol)

**[N-]=[N+]=NCc1ccc([N+](=O)[O-])cc1**

| conformer | shape | relative energy (kJ/mol) |
| --- | --- | --- |
| 1 | N2-N3-C4-C5 59°; N3-C4-C5-C6 69°; C7-C8-N9-O10 180° | 0.00 |
| 2 | N2-N3-C4-C5 -179°; N3-C4-C5-C6 -173°; C7-C8-N9-O10 179° | 2.25 |
| 3 | N2-N3-C4-C5 180°; N3-C4-C5-C6 90°; C7-C8-N9-O10 180° | 5.12 |

**[N-]=[N+]=NCc1cccs1**

| conformer | shape | relative energy (kJ/mol) |
| --- | --- | --- |
| 1 | N2-N3-C4-C5 -53°; N3-C4-C5-C6 102° | 0.00 |
| 2 | N2-N3-C4-C5 178°; N3-C4-C5-C6 -2° | 8.52 |